# Interaction energies (computed, isolated molecules, molecules kept rigid in the shapes that they have in contact, zero with the same shapes far apart, machine-learned potential, ±0.1 kcal/mol)

## C[SiH2]CC(C)=O and Clc1ccccc1 (chlorobenzene), Si···Cl

| distance (Å) | interaction energy (kcal/mol) |
| --- | --- |
| 4.30 | -3.1 |
| 4.50 | -4.8 |
| 4.70 | -5.2 |
| 4.90 | -4.9 |
| 5.10 | -4.4 |
| 5.40 | -3.5 |
| 5.70 | -2.7 |
| 6.20 | -1.8 |
| 6.70 | -1.2 |
| 7.70 | -0.6 |
| 8.70 | -0.3 |
| 10.70 | -0.1 |

## CO[SiH3] and N#Cc1ccccc1 (benzonitrile), Si···N

| distance (Å) | interaction energy (kcal/mol) |
| --- | --- |
| 3.57 | -3.5 |
| 3.77 | -4.3 |
| 3.97 | -4.5 |
| 4.17 | -4.4 |
| 4.37 | -4.0 |
| 4.67 | -3.4 |
| 4.97 | -2.7 |
| 5.47 | -1.8 |
| 5.97 | -1.2 |
| 6.97 | -0.6 |
| 7.97 | -0.3 |
| 9.97 | -0.1 |

## BCN(C)C and CC (ethane), B···C

| distance (Å) | interaction energy (kcal/mol) |
| --- | --- |
| 3.02 | -0.9 |
| 3.22 | -2.2 |
| 3.42 | -2.5 |
| 3.62 | -2.3 |
| 3.82 | -2.0 |
| 4.12 | -1.5 |
| 4.42 | -1.0 |
| 4.92 | -0.6 |
| 5.42 | -0.3 |
| 6.42 | -0.1 |
| 7.42 | -0.1 |
| 9.42 | 0.0 |

## CN (methylamine) and CC#N (acetonitrile), N···C

| distance (Å) | interaction energy (kcal/mol) |
| --- | --- |
| 2.78 | -2.6 |
| 2.98 | -4.4 |
| 3.18 | -4.8 |
| 3.38 | -4.6 |
| 3.58 | -4.1 |
| 3.88 | -3.2 |
| 4.18 | -2.5 |
| 4.68 | -1.6 |
| 5.18 | -1.1 |
| 6.18 | -0.5 |
| 7.18 | -0.3 |
| 9.18 | -0.1 |

## O=C=CCC=O and CC#N (acetonitrile), C···C

| distance (Å) | interaction energy (kcal/mol) |
| --- | --- |
| 3.01 | -3.2 |
| 3.21 | -5.2 |
| 3.41 | -5.7 |
| 3.61 | -5.4 |
| 3.81 | -4.9 |
| 4.11 | -3.9 |
| 4.41 | -3.1 |
| 4.91 | -2.1 |
| 5.41 | -1.5 |
| 6.41 | -0.8 |
| 7.41 | -0.5 |
| 9.41 | -0.2 |

## C#CCCO and CBr (bromomethane), C···Br

| distance (Å) | interaction energy (kcal/mol) |
| --- | --- |
| 3.45 | -1.8 |
| 3.65 | -3.8 |
| 3.85 | -4.2 |
| 4.05 | -4.0 |
| 4.25 | -3.5 |
| 4.55 | -2.7 |
| 4.85 | -2.0 |
| 5.35 | -1.3 |
| 5.85 | -0.8 |
| 6.85 | -0.4 |
| 7.85 | -0.2 |
| 9.85 | -0.1 |